Computed bond dissociation enthalpies (isolated molecules, 298.15 K, some bonds left out, machine-learned potential, ±0.5 kcal/mol)

COC(=O)CCCCCC(C)=O:

bond	radicals formed	bond dissociation enthalpy (kcal/mol)
C-O	[CH3] + CC(=O)CCCCCC([O])=O	87.2
C-O	C[O] + CC(=O)CCCCC[C]=O	100.7
C-C	CO[C]=O + [CH2]CCCCC(C)=O	94.2
C-C	[CH2]C(=O)OC + [CH2]CCCC(C)=O	86.1
C-C	[CH2]CC(=O)OC + [CH2]CCC(C)=O	89.6
C-C	[CH2]CCC(=O)OC + [CH2]CC(C)=O	89.7
C-C	[CH2]CCCC(=O)OC + [CH2]C(C)=O	84.1
C-C	[CH2]CCCCC(=O)OC + C[C]=O	84.0
C-C	COC(=O)CCCCC[C]=O + [CH3]	84.5
C-H	COC(=O)[CH]CCCCC(C)=O + [H]	94.0
C-H	COC(=O)C[CH]CCCC(C)=O + [H]	98.3
C-H	COC(=O)CC[CH]CCC(C)=O + [H]	98.3
C-H	COC(=O)CCC[CH]CC(C)=O + [H]	96.2
C-H	COC(=O)CCCC[CH]C(C)=O + [H]	91.9
C-H	[CH2]C(=O)CCCCCC(=O)OC + [H]	96.3

Fc1ccc(-c2cc[nH]n2)cc1:

bond	radicals formed	bond dissociation enthalpy (kcal/mol)
C-F	[F] + [c]1ccc(-c2cc[nH]n2)cc1	126.8
C-C	Fc1cc[c]cc1 + [c]1cc[nH]n1	125.1
C-H	Fc1[c]cc(-c2cc[nH]n2)cc1 + [H]	115.2
C-H	Fc1c[c]c(-c2cc[nH]n2)cc1 + [H]	112.6
C-H	Fc1ccc(-c2[c]c[nH]n2)cc1 + [H]	120.2
C-H	Fc1ccc(-c2c[c][nH]n2)cc1 + [H]	119.6
N-H	Fc1ccc(C2=N[N]C=C2)cc1 + [H]	101.2

CC(=O)OOCc1ccc(C(F)(F)F)cc1:

bond	radicals formed	bond dissociation enthalpy (kcal/mol)
C-O	C[C]=O + [O]OCc1ccc(C(F)(F)F)cc1	79.1
O-O	CC([O])=O + [O]Cc1ccc(C(F)(F)F)cc1	36.7
C-O	CC(=O)O[O] + [CH2]c1ccc(C(F)(F)F)cc1	63.4
C-C	CC(=O)OOCc1cc[c]cc1 + F[C](F)F	110.5
C-F	CC(=O)OOCc1ccc([C](F)F)cc1 + [F]	119.1
C-H	[CH2]C(=O)OOCc1ccc(C(F)(F)F)cc1 + [H]	99.0
C-H	CC(=O)OOCc1[c]cc(C(F)(F)F)cc1 + [H]	113.3
C-H	CC(=O)OOCc1c[c]c(C(F)(F)F)cc1 + [H]	114.1